Enthalpies of isomers, calculated (gas phase, 298.15 K)

**C12H9NO2 (±0.03 eV)**

isomer	ΔH relative to the lowest isomer listed (eV)
O=C(O)c1ccc(-c2ccncc2)cc1	0.000
Nc1ccc(C2=CC(=O)C=CC2=O)cc1	1.263
C#CC=C=CCc1ccc([N+](=O)[O-])cc1	6.637

**C13H14S (±0.03 eV)**

isomer	ΔH relative to the lowest isomer listed (eV)
CC(C)c1cccc2ccc(S)cc12	0.000
CC(C)c1cscc1-c1ccccc1	0.329
CCc1cscc1Cc1ccccc1	0.392
CCc1ccc(Cc2ccccc2)s1	0.437
CC[C@@H](c1ccccc1)c1cccs1	0.506
S/C=C/C=C/C=C/Cc1ccccc1	1.758

**C19H24N2O (±0.04 eV)**

isomer	ΔH relative to the lowest isomer listed (eV)
c1cc(CC[C@@]23CCCC[C@@H]2OCNC3)c2cnccc2c1	0.000
CCOc1cc[nH]c1[C@@H](C)c1ccc(C(C)C)c2c[nH]cc12	0.526

**C11H20N6O2S2 (±0.04 eV)**

isomer	ΔH relative to the lowest isomer listed (eV)
CN(CS(=O)(=O)N[C@@H]1NCN[C@@H]2SCC[C@H]12)c1cnc[nH]1	0.000
CCN(c1nnncc1S(=O)(=O)CNN)[C@@H]1CCCSC1	3.034

**C10H13F3O2 (±0.011 eV)**

isomer	ΔH relative to the lowest isomer listed (eV)
C=C[C@H]1[C@@H](OC(F)(F)F)CCC[C@@H]1C=O	0.000
C=C[C@@H]1[C@@H](C=O)CCC[C@H]1OC(F)(F)F	0.007
C=C[C@@H]1[C@@H](OC(F)(F)F)CCC[C@@H]1C=O	0.016
C=C[C@@H]1[C@H](C=O)CCC[C@@H]1OC(F)(F)F	0.047

**C12H18O (±0.02 eV)**

isomer	ΔH relative to the lowest isomer listed (eV)
CC(C)(C)[C@@H](CO)c1ccccc1	0.000
Cc1ccc(CCCCCO)cc1	0.045
COCc1ccc(C(C)(C)C)cc1	0.404
CO[C@@H](C)CCCc1ccccc1	0.406
C=C(C)[C@@H]1CC[C@@H](C2CCC2)C1=O	1.237
OCC/C=C/C=C/C=C/C1CCC1	2.306

**C6H10O2S (±0.008 eV)**

isomer	ΔH relative to the lowest isomer listed (eV)
COC(=O)C/C=C/CS	0.000
COC(=O)C/C=C\CS	0.037

**C2H3N (±0.007 eV)**

isomer	ΔH relative to the lowest isomer listed (eV)
CC#N	0.000
[C-]#[N+]C	1.076
C1=NC1	2.063